Stick-man of single atoms of Al and O, Al8O10, computed:

Start (Å):
O (1.74, 0.03, -0.07); O (-0.87, 1.39, 0.00); Al (-1.62, 0.03, -0.00); O (-0.75, -1.36, 0.12); Al (0.83, -1.53, 0.01); O (0.09, -3.35, -0.05); Al (-0.06, -5.10, -0.04); O (0.02, -6.79, 0.03); Al (-4.01, -3.36, 0.00); O (-2.42, -3.33, -0.01); Al (2.33, -3.40, -0.14); O (4.02, -3.44, 0.04); Al (-2.89, -11.27, -0.05); O (-1.98, -10.14, -0.12); Al (-1.26, -8.70, -0.05); O (1.21, -8.70, -0.00); Al (2.08, -10.10, -0.08); O (2.80, -11.35, -0.02)

Relaxed: Al8O10
Energy released: 768 kcal/mol, ±2%